Vibrations (computed, isolated molecules, harmonic)

O=C(Nc1ccccc1)[C@H]1C[C@@H](O)CO[C@H]1/C=N/c1cn[nH]c1, C16H18N4O3

Vibrational wavenumbers, cm⁻¹: 16, 32, 33, 44, 55, 71, 88, 111, 137, 158, 187, 208, 244, 254, 275, 285, 313, 374, 389, 393, 414, 430, 476, 504, 518, 530, 532, 589, 610, 623, 636, 650, 659, 692, 695, 706, 764, 769, 786, 800, 821, 839, 849, 858, 877, 894, 898, 922, 941, 956, 975, 986, 995, 1005, 1016, 1018, 1033, 1050, 1066, 1074, 1098, 1111, 1140, 1156, 1162, 1164, 1173, 1201, 1213, 1232, 1257, 1267, 1280, 1285, 1312, 1326, 1337, 1340, 1347, 1357, 1370, 1371, 1386, 1404, 1411, 1427, 1428, 1473, 1478, 1488, 1500, 1507, 1535, 1587, 1596, 1650, 1652, 1702, 1732, 2942, 2977, 3032, 3048, 3062, 3064, 3102, 3135, 3167, 3186, 3195, 3209, 3256, 3260, 3268, 3568, 3614, 3685
Zero-point energy: 9.073 eV
Entropy at 298.15 K (vibrations below 60 cm^-1 counted as 60): 604.4 J/(mol K)
Rotational constants (GHz): 0.351, 0.201, 0.140

O=C(Nc1ccccc1)[C@H]1C[C@H]2CC[C@H]2O1, C13H15NO2

Vibrational wavenumbers, cm⁻¹: 28, 35, 56, 102, 118, 137, 229, 252, 283, 341, 357, 384, 413, 464, 506, 526, 608, 623, 628, 680, 694, 711, 730, 753, 768, 816, 848, 849, 852, 877, 901, 922, 939, 965, 969, 985, 998, 1006, 1015, 1027, 1051, 1062, 1087, 1108, 1118, 1145, 1173, 1198, 1202, 1210, 1231, 1240, 1262, 1269, 1276, 1288, 1300, 1332, 1339, 1346, 1355, 1362, 1370, 1474, 1479, 1493, 1505, 1534, 1578, 1644, 1654, 1748, 3066, 3069, 3074, 3076, 3098, 3113, 3123, 3134, 3138, 3168, 3186, 3196, 3210, 3251, 3583
Zero-point energy: 7.087 eV
Entropy at 298.15 K (vibrations below 60 cm^-1 counted as 60): 478.7 J/(mol K)
Rotational constants (GHz): 1.192, 0.318, 0.292

O=C(Nc1ccccc1)[C@H]1C[C@H]2CCN[C@H]2C1, C14H18N2O

Vibrational wavenumbers, cm⁻¹: 34, 38, 59, 66, 80, 126, 180, 211, 244, 294, 332, 341, 350, 415, 417, 480, 519, 579, 625, 639, 664, 684, 705, 751, 766, 769, 814, 831, 840, 846, 859, 866, 893, 920, 928, 948, 980, 984, 1000, 1004, 1004, 1013, 1016, 1048, 1054, 1078, 1081, 1106, 1114, 1133, 1171, 1177, 1196, 1213, 1228, 1258, 1265, 1272, 1284, 1298, 1303, 1308, 1326, 1338, 1348, 1350, 1356, 1362, 1374, 1398, 1436, 1479, 1491, 1504, 1508, 1533, 1536, 1609, 1652, 1666, 1749, 2992, 3004, 3055, 3058, 3068, 3079, 3090, 3098, 3105, 3117, 3121, 3164, 3183, 3192, 3207, 3251, 3343, 3520
Zero-point energy: 8.267 eV
Entropy at 298.15 K (vibrations below 60 cm^-1 counted as 60): 503.4 J/(mol K)
Rotational constants (GHz): 0.892, 0.299, 0.246

O=C(Nc1ccccc1)[C@H]1C[C@@H]2CCN[C@@H]2C1, C14H18N2O

Vibrational wavenumbers, cm⁻¹: 16, 32, 50, 64, 95, 138, 171, 230, 251, 271, 303, 347, 367, 413, 423, 517, 529, 550, 573, 591, 595, 626, 704, 708, 743, 767, 797, 808, 832, 846, 849, 874, 908, 916, 921, 945, 958, 984, 1006, 1008, 1012, 1016, 1025, 1048, 1053, 1065, 1100, 1109, 1110, 1153, 1162, 1173, 1190, 1200, 1222, 1231, 1233, 1266, 1278, 1290, 1304, 1319, 1321, 1330, 1336, 1354, 1359, 1360, 1396, 1414, 1441, 1473, 1484, 1495, 1504, 1525, 1534, 1566, 1644, 1653, 1748, 2962, 3002, 3046, 3049, 3052, 3055, 3080, 3092, 3104, 3110, 3115, 3163, 3186, 3195, 3210, 3255, 3542, 3636
Zero-point energy: 8.250 eV
Entropy at 298.15 K (vibrations below 60 cm^-1 counted as 60): 504.7 J/(mol K)
Rotational constants (GHz): 1.488, 0.187, 0.179

O=C(Nc1ccccc1)[C@H]1C[C@H]2CCNCC[C@H]2S1, C15H20N2OS

Vibrational wavenumbers, cm⁻¹: 19, 26, 40, 72, 98, 113, 143, 206, 230, 248, 263, 271, 304, 342, 352, 370, 393, 414, 423, 475, 484, 517, 538, 542, 621, 625, 648, 674, 693, 711, 753, 759, 768, 789, 831, 843, 850, 856, 888, 904, 923, 937, 970, 986, 989, 1000, 1006, 1016, 1039, 1045, 1050, 1072, 1081, 1096, 1108, 1150, 1162, 1173, 1182, 1195, 1198, 1219, 1242, 1248, 1259, 1273, 1279, 1297, 1319, 1342, 1347, 1349, 1356, 1359, 1369, 1375, 1386, 1402, 1410, 1477, 1478, 1486, 1490, 1494, 1498, 1517, 1534, 1580, 1644, 1653, 1736, 3015, 3021, 3027, 3028, 3032, 3050, 3057, 3073, 3079, 3081, 3084, 3086, 3117, 3167, 3187, 3197, 3210, 3252, 3521, 3527
Zero-point energy: 9.095 eV
Entropy at 298.15 K (vibrations below 60 cm^-1 counted as 60): 542.0 J/(mol K)
Rotational constants (GHz): 0.529, 0.227, 0.201

O=C(Nc1ccccc1)[C@H]1C[C@@H]2CCNCC[C@@H]2S1, C15H20N2OS

Vibrational wavenumbers, cm⁻¹: 20, 25, 36, 68, 89, 115, 135, 188, 223, 253, 264, 276, 301, 332, 350, 381, 390, 414, 436, 466, 490, 513, 530, 543, 564, 624, 636, 689, 709, 731, 761, 768, 775, 790, 820, 850, 852, 859, 882, 923, 928, 945, 973, 986, 1000, 1006, 1006, 1016, 1033, 1050, 1056, 1084, 1102, 1108, 1108, 1159, 1173, 1174, 1190, 1198, 1200, 1217, 1223, 1242, 1266, 1272, 1277, 1289, 1312, 1331, 1342, 1348, 1356, 1366, 1372, 1379, 1394, 1399, 1434, 1476, 1478, 1485, 1493, 1496, 1507, 1510, 1534, 1579, 1644, 1653, 1735, 2925, 2936, 3012, 3036, 3040, 3050, 3055, 3078, 3081, 3087, 3091, 3092, 3115, 3167, 3186, 3195, 3210, 3251, 3529, 3538
Zero-point energy: 9.091 eV
Entropy at 298.15 K (vibrations below 60 cm^-1 counted as 60): 545.5 J/(mol K)
Rotational constants (GHz): 0.685, 0.165, 0.162